# Computed enthalpies of homolysis (isolated molecules, 298.15 K, ±0.02 eV)

## C=CCS(=O)(=O)NCF

bond: radicals formed; enthalpy of homolysis (eV)
C-F: [CH2]NS(=O)(=O)CC=C + fluorine atom ([F]); 4.894
C-H: [CH]=CCS(=O)(=O)NCF + hydrogen atom ([H]); 4.868
C-H: C=[C]CS(=O)(=O)NCF + hydrogen atom ([H]); 4.788
N-H: C=CCS(=O)(=O)[N]CF + hydrogen atom ([H]); 4.612
C-C: vinyl radical ([CH]=C) + [CH2]S(=O)(=O)NCF; 4.520
C-H: C=CCS(=O)(=O)N[CH]F + hydrogen atom ([H]); 4.371
C-N: C=CCS([NH])(=O)=O + [CH2]F; 4.182
C-H: C=C[CH]S(=O)(=O)NCF + hydrogen atom ([H]); 3.855
N-S: C=CC[S](=O)=O + [NH]CF; 3.302
C-S: allyl radical ([CH2]C=C) + O=[S](=O)NCF; 2.717

## C=CCS(=O)(=O)NCN

C-H: [CH]=CCS(=O)(=O)NCN + hydrogen atom ([H]); 4.846
C-H: C=[C]CS(=O)(=O)NCN + hydrogen atom ([H]); 4.785
C-C: vinyl radical ([CH]=C) + [CH2]S(=O)(=O)NCN; 4.555
N-H: C=CCS(=O)(=O)NC[NH] + hydrogen atom ([H]); 4.506
N-H: C=CCS(=O)(=O)[N]CN + hydrogen atom ([H]); 4.436
C-H: C=CCS(=O)(=O)N[CH]N + hydrogen atom ([H]); 4.102
C-H: C=C[CH]S(=O)(=O)NCN + hydrogen atom ([H]); 3.791
C-N: C=CCS([NH])(=O)=O + [CH2]N; 3.738
C-N: [CH2]NS(=O)(=O)CC=C + amino radical ([NH2]); 3.682
N-S: C=CC[S](=O)=O + [NH]CN; 3.285
C-S: allyl radical ([CH2]C=C) + NCN[S](=O)=O; 2.622